Computed reaction energies (isolated molecules, 298.15 K, ±0.6 kcal/mol)

reaction: type; ΔH (kcal/mol); ΔG (kcal/mol)
CCc1cnc(F)s1 + ClCl -> Fc1ncc(CCCl)s1 + Cl: chlorination of a saturated carbon; -27.7; -27.4
CCc1cnc(F)s1 + ClCl -> CC(Cl)c1cnc(F)s1 + Cl: chlorination of a saturated carbon; -29.0; -28.2
CCc1cnc(F)s1 + ClCl -> CCc1sc(F)nc1Cl + Cl: chlorination of the aromatic ring; -27.7; -27.1
CCc1cnc(F)s1 + O[N+](=O)[O-] -> CCc1sc(F)nc1[N+](=O)[O-] + O: nitration of the aromatic ring with nitric acid; -25.5; -23.7
S=CC1CO1 + ClCl -> S=CC1OC1Cl + Cl: chlorination of a saturated carbon; -29.3; -28.9
S=CC1CO1 + O -> OCC(O)C=S: opening of the epoxide with water; -23.9; -13.1
S=CC1CO1 + C -> C=S + CC1CO1: exchange of groups with methane; 7.2; 6.0
S=CC1CO1 + ClCl -> S=CC1(Cl)CO1 + Cl: chlorination of a saturated carbon; -27.4; -27.0
COCC(N)(O)[N+](=O)[O-] + 3 [H][H] -> COCC(N)(N)O + 2 O: reduction of the nitro group with hydrogen; -107.2; -103.8
COCC(N)(O)[N+](=O)[O-] + ClCl -> NC(O)(COCCl)[N+](=O)[O-] + Cl: chlorination of a saturated carbon; -30.2; -29.2
COCC(N)(O)[N+](=O)[O-] + C -> CCOC + NC(O)[N+](=O)[O-]: exchange of groups with methane; 7.6; 5.5
COCC(N)(O)[N+](=O)[O-] -> COC=C(N)[N+](=O)[O-] + O: loss of water; 15.1; 3.7